Computed tautomers (gas phase, 298.15 K, ±0.2 to 0.6 kcal/mol):

tautomer A	tautomer B	ΔH (A to B) (kcal/mol)	ΔG (A to B) (kcal/mol)	B at equilibrium (%)
CC(=O)NN(C(=O)O)c1ccccc1	C=C(O)NN(C(=O)O)c1ccccc1	22.0	22.5	<1
CC(=O)NN(C(=O)O)c1ccccc1	CC(O)=NN(C(=O)O)c1ccccc1	7.1	7.5	<1
CC(=O)NN(Cl)C(=O)O	C=C(O)NN(Cl)C(=O)O	21.8	22.7	<1
CC(=O)NN(Cl)C(=O)O	CC(O)=NN(Cl)C(=O)O	5.9	6.8	<1
CC(=O)ON(C(=O)O)C(F)F	C=C(O)ON(C(=O)O)C(F)F	24.5	26.1	<1
CC(=O)ON(CC#N)C(=O)O	C=C(O)ON(CC#N)C(=O)O	23.7	25.0	<1
CC(=O)ON(CF)C(=O)O	C=C(O)ON(CF)C(=O)O	23.1	24.8	<1
CCNC(=O)O	CCN=C(O)O	20.1	20.3	<1
CN(C)NC(=O)O	CN(C)N=C(O)O	11.4	11.4	<1
CNC(=O)O	CN=C(O)O	19.7	19.9	<1